Bond lengths and angles (calculated, isolated molecules, atoms numbered as in the SMILES, hydrogens last)

CN[C@@H]1[C@@H]2[C@H](CCO[C@@]2(C(=O)O)N(C)c2nnon2)C[C@@H]1S

bond: length (Å)
C1-N2: 1.458
N2-C3: 1.446
C3-C4: 1.522
C4-C5: 1.526
C5-C6: 1.515
C6-C7: 1.521
C7-O8: 1.436
O8-C9: 1.412
C9-C10: 1.542
C10=O11: 1.199
C10-O12: 1.348
C9-N13: 1.454
N13-C14: 1.470
N13-C15: 1.373
C15:N16: 1.386
N16:N17: 1.255
N17:O18: 1.375
O18:N19: 1.369
C5-C20: 1.539
C20-C21: 1.552
C21-S22: 1.823
C21-C3: 1.547
C9-C4: 1.530
N19:C15: 1.303
C1-H23: 1.097
C1-H24: 1.087
C1-H25: 1.090
N2-H26: 1.013
C3-H27: 1.104
C4-H28: 1.091
C5-H29: 1.094
C6-H30: 1.093
C6-H31: 1.092
C7-H32: 1.089
C7-H33: 1.087
O12-H34: 0.966
C14-H35: 1.091
C14-H36: 1.084
C14-H37: 1.085
C20-H38: 1.089
C20-H39: 1.090
C21-H40: 1.087
S22-H41: 1.342

angle: value (degrees)
C1-N2-C3: 112.0
N2-C3-C4: 115.5
N2-C3-C21: 115.0
C4-C3-C21: 100.9
C3-C4-C5: 101.8
C3-C4-C9: 121.3
C5-C4-C9: 111.5
C4-C5-C6: 109.3
C4-C5-C20: 103.2
C6-C5-C20: 118.5
C5-C6-C7: 107.9
C6-C7-O8: 112.6
C7-O8-C9: 119.0
O8-C9-C10: 111.6

CN[C@@H]1[C@@H](S)CCC[C@@H]1S(C)(=O)=O

bond: length (Å)
C1-N2: 1.455
N2-C3: 1.452
C3-C4: 1.533
C4-S5: 1.819
C4-C6: 1.526
C6-C7: 1.525
C7-C8: 1.524
C8-C9: 1.531
C9-S10: 1.808
S10-C11: 1.764
S10=O12: 1.437
S10=O13: 1.438
C9-C3: 1.540
C1-H14: 1.088
C1-H15: 1.090
C1-H16: 1.097
N2-H17: 1.013
C3-H18: 1.107
C4-H19: 1.090
S5-H20: 1.340
C6-H21: 1.089
C6-H22: 1.096
C7-H23: 1.090
C7-H24: 1.091
C8-H25: 1.088
C8-H26: 1.094
C9-H27: 1.093
C11-H28: 1.085
C11-H29: 1.088
C11-H30: 1.087

angle: value (degrees)
C1-N2-C3: 113.2
N2-C3-C4: 111.7
N2-C3-C9: 111.8
C4-C3-C9: 111.6
C3-C4-S5: 111.8
C3-C4-C6: 111.1
S5-C4-C6: 110.9
C4-C6-C7: 112.0
C6-C7-C8: 110.7
C7-C8-C9: 111.8
C8-C9-S10: 108.8
C8-C9-C3: 110.8
S10-C9-C3: 115.8
C9-S10-C11: 105.8

CN[C@@H]1[C@H](S(C)(=O)=O)CCC[C@@H]1S

bond: length (Å)
C1-N2: 1.463
N2-C3: 1.463
C3-C4: 1.541
C4-S5: 1.792
S5-C6: 1.768
S5=O7: 1.435
S5=O8: 1.439
C4-C9: 1.526
C9-C10: 1.525
C10-C11: 1.525
C11-C12: 1.523
C12-S13: 1.813
C12-C3: 1.540
C1-H14: 1.088
C1-H15: 1.088
C1-H16: 1.094
N2-H17: 1.011
C3-H18: 1.092
C4-H19: 1.095
C6-H20: 1.086
C6-H21: 1.088
C6-H22: 1.086
C9-H23: 1.091
C9-H24: 1.091
C10-H25: 1.094
C10-H26: 1.090
C11-H27: 1.089
C11-H28: 1.093
C12-H29: 1.094
S13-H30: 1.340

angle: value (degrees)
C1-N2-C3: 113.3
N2-C3-C4: 113.0
N2-C3-C12: 110.9
C4-C3-C12: 107.5
C3-C4-S5: 109.5
C3-C4-C9: 112.8
S5-C4-C9: 112.0
C4-S5-C6: 104.2
C4-S5-O7: 108.1
C4-S5-O8: 108.7
C6-S5-O7: 107.5
C6-S5-O8: 107.6
O7-S5-O8: 119.7
C4-C9-C10: 109.7

CN[C@@H]1[C@@H]2[C@H](C(C)(C)C)CC[C@H]2S[C@@H]1S(=O)(=O)c1cnncn1

bond: length (Å)
C1-N2: 1.461
N2-C3: 1.448
C3-C4: 1.536
C4-C5: 1.558
C5-C6: 1.545
C6-C7: 1.528
C6-C8: 1.533
C6-C9: 1.528
C5-C10: 1.565
C10-C11: 1.542
C11-C12: 1.517
C12-S13: 1.816
S13-C14: 1.832
C14-S15: 1.786
S15=O16: 1.432
S15=O17: 1.433
S15-C18: 1.793
C18:C19: 1.392
C19:N20: 1.331
N20:N21: 1.330
N21:C22: 1.331
C22:N23: 1.337
C14-C3: 1.568
N23:C18: 1.317
C12-C4: 1.519
C1-H24: 1.092
C1-H25: 1.090
C1-H26: 1.088
N2-H27: 1.012
C3-H28: 1.091
C4-H29: 1.098
C5-H30: 1.093
C7-H31: 1.092
C7-H32: 1.086
C7-H33: 1.091
C8-H34: 1.092
C8-H35: 1.091
C8-H36: 1.090
C9-H37: 1.091
C9-H38: 1.092
C9-H39: 1.087
C10-H40: 1.088
C10-H41: 1.089
C11-H42: 1.091
C11-H43: 1.088
C12-H44: 1.091
C14-H45: 1.090
C19-H46: 1.079
C22-H47: 1.080

angle: value (degrees)
C1-N2-C3: 115.2
N2-C3-C4: 113.8
N2-C3-C14: 115.0
C4-C3-C14: 99.3
C3-C4-C5: 131.4
C3-C4-C12: 106.2
C5-C4-C12: 105.1
C4-C5-C6: 122.7
C4-C5-C10: 101.7
C6-C5-C10: 113.0
C5-C6-C7: 109.5
C5-C6-C8: 107.3
C5-C6-C9: 114.3
C7-C6-C8: 107.6

CN[C@@H]1[C@@H]2C[C@@](C=O)(C(N)=O)CCC[C@H]2CN[C@H]1S(N)(=O)=O

bond: length (Å)
C1-N2: 1.456
N2-C3: 1.454
C3-C4: 1.524
C4-C5: 1.529
C5-C6: 1.541
C6-C7: 1.526
C7=O8: 1.204
C6-C9: 1.538
C9-N10: 1.348
C9=O11: 1.226
C6-C12: 1.528
C12-C13: 1.535
C13-C14: 1.535
C14-C15: 1.536
C15-C16: 1.527
C16-N17: 1.468
N17-C18: 1.437
C18-S19: 1.827
S19-N20: 1.637
S19=O21: 1.437
S19=O22: 1.433
C18-C3: 1.535
C15-C4: 1.525
C1-H23: 1.088
C1-H24: 1.097
C1-H25: 1.089
N2-H26: 1.012
C3-H27: 1.090
C4-H28: 1.089
C5-H29: 1.090
C5-H30: 1.091
C7-H31: 1.104
N10-H32: 1.001
N10-H33: 1.005
C12-H34: 1.093
C12-H35: 1.092
C13-H36: 1.091
C13-H37: 1.094
C14-H38: 1.092
C14-H39: 1.093
C15-H40: 1.094
C16-H41: 1.095
C16-H42: 1.090
N17-H43: 1.010
C18-H44: 1.091
N20-H45: 1.009
N20-H46: 1.017

angle: value (degrees)
C1-N2-C3: 113.5
N2-C3-C4: 111.5
N2-C3-C18: 112.2
C4-C3-C18: 108.6
C3-C4-C5: 112.3
C3-C4-C15: 111.0
C5-C4-C15: 115.4
C4-C5-C6: 110.0
C5-C6-C7: 106.9
C5-C6-C9: 107.2
C5-C6-C12: 111.9
C7-C6-C9: 104.7
C7-C6-C12: 110.2
C9-C6-C12: 115.3

CN[C@@H]1[C@@H]2C[C@](C=O)(C(N)=O)CCC[C@H]2CN[C@@H]1S(N)(=O)=O

bond: length (Å)
C1-N2: 1.461
N2-C3: 1.458
C3-C4: 1.543
C4-C5: 1.536
C5-C6: 1.538
C6-C7: 1.521
C7=O8: 1.209
C6-C9: 1.547
C9-N10: 1.354
C9=O11: 1.214
C6-C12: 1.530
C12-C13: 1.528
C13-C14: 1.527
C14-C15: 1.529
C15-C16: 1.535
C16-N17: 1.460
N17-C18: 1.445
C18-S19: 1.793
S19-N20: 1.634
S19=O21: 1.426
S19=O22: 1.428
C18-C3: 1.536
C15-C4: 1.538
C1-H23: 1.097
C1-H24: 1.088
C1-H25: 1.086
N2-H26: 1.009
C3-H27: 1.097
C4-H28: 1.097
C5-H29: 1.091
C5-H30: 1.093
C7-H31: 1.104
N10-H32: 1.004
N10-H33: 1.003
C12-H34: 1.095
C12-H35: 1.089
C13-H36: 1.091
C13-H37: 1.091
C14-H38: 1.093
C14-H39: 1.096
C15-H40: 1.096
C16-H41: 1.090
C16-H42: 1.095
N17-H43: 1.017
C18-H44: 1.095
N20-H45: 1.010
N20-H46: 1.012

angle: value (degrees)
C1-N2-C3: 114.3
N2-C3-C4: 111.0
N2-C3-C18: 110.9
C4-C3-C18: 106.6
C3-C4-C5: 109.0
C3-C4-C15: 110.9
C5-C4-C15: 112.7
C4-C5-C6: 115.2
C5-C6-C7: 109.8
C5-C6-C9: 106.5
C5-C6-C12: 114.3
C7-C6-C9: 107.9
C7-C6-C12: 108.8
C9-C6-C12: 109.3